Heats of reaction, computed (isolated molecules, 298.15 K, ±0.8 kcal/mol)

| reaction | heat of reaction (kcal/mol) |
| --- | --- |
| COC(O)(CCN)C(=O)Cc1ccc(C(F)(F)F)cc1 -> NCCC(=O)C(=O)Cc1ccc(C(F)(F)F)cc1 + methanol, CO | 12.2 |
| NCCC(=O)C(=O)Cc1ccc(C(F)(F)F)cc1Cl + hydrogen chloride, Cl -> NCCC(=O)C(=O)Cc1ccc(C(F)(F)F)cc1 + chlorine, ClCl | 28.4 |
| NCCC(O)(O)C(=O)Cc1ccc(C(F)(F)F)cc1 -> NCCC(=O)C(=O)Cc1ccc(C(F)(F)F)cc1 + water, O | 9.2 |
| NCCC(=O)C(=O)Cc1ccc(C(F)(F)F)c(Cl)c1 + hydrogen chloride, Cl -> NCCC(=O)C(=O)Cc1ccc(C(F)(F)F)cc1 + chlorine, ClCl | 26.3 |
| N#CC(O)(Cc1ccc(C(F)(F)F)cc1)C(=O)CCN -> NCCC(=O)C(=O)Cc1ccc(C(F)(F)F)cc1 + hydrogen cyanide, C#N | 14.3 |
| NC(Cl)CC(=O)C(=O)Cc1ccc(C(F)(F)F)cc1 + hydrogen chloride, Cl -> NCCC(=O)C(=O)Cc1ccc(C(F)(F)F)cc1 + chlorine, ClCl | 34.2 |
| NCCC(=O)C(Cc1ccc(C(F)(F)F)cc1)=NO + water, O -> NCCC(=O)C(=O)Cc1ccc(C(F)(F)F)cc1 + hydroxylamine, NO | 13.6 |
| CN=C(Cc1ccc(C(F)(F)F)cc1)C(=O)CCN + water, O -> NCCC(=O)C(=O)Cc1ccc(C(F)(F)F)cc1 + methylamine, CN | 2.9 |
| CN=C(Cc1ccc(N)cc1)C(=O)CCCO + water, O -> Nc1ccc(CC(=O)C(=O)CCCO)cc1 + methylamine, CN | 1.5 |
| Nc1ccc(CC(=O)C(CCCO)=NO)cc1 + water, O -> Nc1ccc(CC(=O)C(=O)CCCO)cc1 + hydroxylamine, NO | 10.7 |
| Nc1ccc(CC(=O)C(O)(O)CCCO)cc1 -> Nc1ccc(CC(=O)C(=O)CCCO)cc1 + water, O | 5.5 |
| Nc1ccc(CC(=O)C(=O)CCC=O)cc1 + hydrogen, [H][H] -> Nc1ccc(CC(=O)C(=O)CCCO)cc1 | -17.4 |
| Nc1ccc(CC(=O)C(=O)CC(Cl)CO)cc1 + hydrogen chloride, Cl -> Nc1ccc(CC(=O)C(=O)CCCO)cc1 + chlorine, ClCl | 28.6 |
| Nc1ccc(CC(=O)C(=O)CCCO)cc1[N+](=O)[O-] + water, O -> Nc1ccc(CC(=O)C(=O)CCCO)cc1 + nitric acid, O[N+](=O)[O-] | 31.0 |
| CC(=O)CCCO + Nc1ccc(CC=O)cc1 -> Nc1ccc(CC(=O)C(=O)CCCO)cc1 + methane, C | -5.8 |
| Nc1ccc(CC(=O)C(=O)CCCO)c(Cl)c1 + hydrogen chloride, Cl -> Nc1ccc(CC(=O)C(=O)CCCO)cc1 + chlorine, ClCl | 29.9 |
| Nc1ccc(CC(O)C(=O)CF)cc1 -> Nc1ccc(CC(=O)C(=O)CF)cc1 + hydrogen, [H][H] | 20.8 |
| N#CC(O)(CF)C(=O)Cc1ccc(N)cc1 -> Nc1ccc(CC(=O)C(=O)CF)cc1 + hydrogen cyanide, C#N | 15.9 |
| COC(O)(Cc1ccc(N)cc1)C(=O)CF -> Nc1ccc(CC(=O)C(=O)CF)cc1 + methanol, CO | 10.7 |
| Nc1ccc(CC(=O)C(O)CF)cc1 -> Nc1ccc(CC(=O)C(=O)CF)cc1 + hydrogen, [H][H] | 22.9 |
| CC(=O)C(=O)Cc1ccc(N)cc1 + fluoromethane, CF -> Nc1ccc(CC(=O)C(=O)CF)cc1 + methane, C | -0.3 |
| N#CC(O)(Cc1ccc(N)cc1)C(=O)CF -> Nc1ccc(CC(=O)C(=O)CF)cc1 + hydrogen cyanide, C#N | 13.9 |
| Nc1ccc(CC(=O)C(O)(O)CF)cc1 -> Nc1ccc(CC(=O)C(=O)CF)cc1 + water, O | 10.4 |
| Nc1ccc(CC(=O)C(=O)C(F)Cl)cc1 + hydrogen chloride, Cl -> Nc1ccc(CC(=O)C(=O)CF)cc1 + chlorine, ClCl | 28.1 |
| O=C(C[N+](=O)[O-])C(=O)C(Cl)C1CCC1 + hydrogen chloride, Cl -> O=C(CC1CCC1)C(=O)C[N+](=O)[O-] + chlorine, ClCl | 26.4 |
| NCC(=O)C(=O)CC1CCC1 + 2 water, O -> O=C(CC1CCC1)C(=O)C[N+](=O)[O-] + 3 hydrogen, [H][H] | 107.9 |
| COC(O)(CC1CCC1)C(=O)C[N+](=O)[O-] -> O=C(CC1CCC1)C(=O)C[N+](=O)[O-] + methanol, CO | 11.3 |
| CCCCCC(=O)C(=O)C[N+](=O)[O-] -> O=C(CC1CCC1)C(=O)C[N+](=O)[O-] + hydrogen, [H][H] | 33.5 |
| CN=C(C[N+](=O)[O-])C(=O)CC1CCC1 + water, O -> O=C(CC1CCC1)C(=O)C[N+](=O)[O-] + methylamine, CN | 6.1 |
| O=C(C[N+](=O)[O-])C(O)(O)CC1CCC1 -> O=C(CC1CCC1)C(=O)C[N+](=O)[O-] + water, O | 7.6 |
| CC[N+](=O)[O-] + O=CC(=O)CC1CCC1 -> O=C(CC1CCC1)C(=O)C[N+](=O)[O-] + methane, C | -4.9 |
| CCC(C)CC(=O)C(=O)C[N+](=O)[O-] -> O=C(CC1CCC1)C(=O)C[N+](=O)[O-] + hydrogen, [H][H] | 34.8 |